**Acidities, calculated (gas phase, 298.15 K, from a machine-learned potential, ±0.02 eV)**

CC(=O)c1ccncc1C#N

| ion formed | atom | deprotonation enthalpy (eV) |
| --- | --- | --- |
| [CH2-]C(=O)c1ccncc1C#N | C | 15.061 |

CSc1cccc(NCC=O)c1

| ion formed | atom | deprotonation enthalpy (eV) |
| --- | --- | --- |
| CSc1cccc(N[CH-]C=O)c1 | C | 15.188 |
| CSc1cccc([N-]CC=O)c1 | N | 15.317 |

COc1cnc(N)nn1

| ion formed | atom | deprotonation enthalpy (eV) |
| --- | --- | --- |
| COc1cnc([NH-])nn1 | N | 15.549 |

C#Cc1cccc(CC(=O)O)c1

| ion formed | atom | deprotonation enthalpy (eV) |
| --- | --- | --- |
| C#Cc1cccc(CC(=O)[O-])c1 | O | 14.677 |
| C#Cc1cccc([CH-]C(=O)O)c1 | C | 15.016 |
| [C-]#Cc1cccc(CC(=O)O)c1 | C | 15.841 |

CC(=O)OC(CS(C)(=O)=O)OC(C)=O

| ion formed | atom | deprotonation enthalpy (eV) |
| --- | --- | --- |
| CC(=O)OC([CH-]S(C)(=O)=O)OC(C)=O | C | 15.321 |
| [CH2-]C(=O)OC(CS(C)(=O)=O)OC(C)=O | C | 15.324 |
| [CH2-]S(=O)(=O)CC(OC(C)=O)OC(C)=O | C | 15.694 |